## Computed proton affinities (isolated molecules, 298.15 K, ±2 kJ/mol)

### CCc1c[nH]c(Cc2ccccc2)n1

ion formed,atom,proton affinity (kJ/mol)
CCc1c[nH]c(Cc2ccccc2)[nH+]1,N,996

### O=C(C=CCO)c1ccc(C(F)(F)F)cc1

ion formed,atom,proton affinity (kJ/mol)
OCC=CC(=[OH+])c1ccc(C(F)(F)F)cc1,O,888

### COP(=O)(OC)OC1CCCC1C=O

ion formed,atom,proton affinity (kJ/mol)
COP(=[OH+])(OC)OC1CCCC1C=O,O,939
COP(=O)(OC1CCCC1C=O)[OH+]C,O,845